# Calculated dissociation curves (isolated molecules, molecules kept rigid in the shapes that they have in contact, zero with the same shapes far apart, machine-learned potential, ±0.1 kcal/mol)

## OCBr and chloroform, ClC(Cl)Cl, Br···H

| distance (Å) | energy (kcal/mol) |
| --- | --- |
| 2.39 | -3.3 |
| 2.59 | -4.8 |
| 2.79 | -5.1 |
| 2.99 | -4.9 |
| 3.19 | -4.4 |
| 3.49 | -3.5 |
| 3.79 | -2.7 |
| 4.29 | -1.7 |
| 4.79 | -1.0 |
| 5.79 | -0.4 |
| 6.79 | -0.2 |
| 8.79 | -0.1 |

## CC(C)(C)CF and fluorobenzene, Fc1ccccc1, C···C

| distance (Å) | energy (kcal/mol) |
| --- | --- |
| 3.19 | -1.4 |
| 3.39 | -2.8 |
| 3.59 | -3.1 |
| 3.79 | -2.9 |
| 3.99 | -2.5 |
| 4.29 | -1.9 |
| 4.59 | -1.4 |
| 5.09 | -0.8 |
| 5.59 | -0.4 |
| 6.59 | -0.1 |
| 7.59 | 0.0 |
| 9.59 | 0.0 |

## C[C@@H](N)C(F)F and N-methylacetamide, CNC(C)=O, H···O

| distance (Å) | energy (kcal/mol) |
| --- | --- |
| 1.74 | -5.5 |
| 1.94 | -8.1 |
| 2.14 | -8.7 |
| 2.34 | -8.4 |
| 2.54 | -7.6 |
| 2.84 | -6.2 |
| 3.14 | -5.0 |
| 3.64 | -3.3 |
| 4.14 | -2.2 |
| 5.14 | -1.1 |
| 6.14 | -0.6 |
| 8.14 | -0.2 |

## CC(=O)[N+](=O)[O-] and benzene, c1ccccc1, C···C

| distance (Å) | energy (kcal/mol) |
| --- | --- |
| 2.79 | -3.2 |
| 2.99 | -5.8 |
| 3.19 | -6.4 |
| 3.39 | -6.0 |
| 3.59 | -5.3 |
| 3.89 | -4.2 |
| 4.19 | -3.1 |
| 4.69 | -2.0 |
| 5.19 | -1.2 |
| 6.19 | -0.6 |
| 7.19 | -0.3 |
| 9.19 | -0.1 |